## Reaction thermochemistry, computed (gas phase, 298.15 K, from a machine-learned potential, ±3 kJ/mol)

| reaction | type | reaction enthalpy (kJ/mol) |
| --- | --- | --- |
| NCC=Cc1cccc(C(N)=O)c1 + C ⇌ C=Cc1cccc(C(N)=O)c1 + CCN | exchange of groups with methane | 21 |
| NCC=Cc1cccc(C(N)=O)c1 + [H][H] ⇌ NCCCc1cccc(C(N)=O)c1 | hydrogenation of the C=C bond | -113 |
| NCC=Cc1cccc(C(N)=O)c1 + C ⇌ C=CCN + Cc1cccc(C(N)=O)c1 | exchange of groups with methane | 29 |
| NCC=Cc1cccc(C(N)=O)c1 + ClCl ⇌ NCC=Cc1ccc(Cl)c(C(N)=O)c1 + Cl | chlorination of the aromatic ring | -113 |
| NCC=Cc1cccc(C2CC2)c1 + O ⇌ NCCC(O)c1cccc(C2CC2)c1 | addition of water to the C=C bond | -39 |
| NCC=Cc1cccc(C2CC2)c1 + ClCl ⇌ NCC=Cc1cc(Cl)cc(C2CC2)c1 + Cl | chlorination of the aromatic ring | -125 |
| NCC=Cc1cccc(C2CC2)c1 + [H][H] ⇌ CCCc1cccc(C=CCN)c1 | opening of the three-membered ring with hydrogen | -150 |
| NCC=Cc1cccc(C2CC2)c1 + O[N+](=O)[O-] ⇌ NCC=Cc1ccc([N+](=O)[O-])c(C2CC2)c1 + O | nitration of the aromatic ring with nitric acid | -118 |
| NCC=Cc1cccc(CO)c1 + ClCl ⇌ NCC=Cc1cc(CO)ccc1Cl + Cl | chlorination of the aromatic ring | -121 |
| NCC=Cc1cccc(CO)c1 + ClCl ⇌ NCC=Cc1cccc(CO)c1Cl + Cl | chlorination of the aromatic ring | -123 |
| NCC=Cc1cccc(CO)c1 ⇌ NCC=Cc1cccc(C=O)c1 + [H][H] | loss of hydrogen from the alcohol | 57 |
| NCC=Cc1cccc(CO)c1 + ClCl ⇌ NCC=Cc1cccc(C(O)Cl)c1 + Cl | chlorination of a saturated carbon | -137 |
| NCC=Cc1cccc(F)c1 + Cl ⇌ NCCC(Cl)c1cccc(F)c1 | addition of hydrogen chloride to the C=C bond | -55 |
| NCC=Cc1cccc(F)c1 + ClCl ⇌ NCC=Cc1ccc(Cl)c(F)c1 + Cl | chlorination of the aromatic ring | -112 |
| NCC=Cc1cccc(F)c1 + [H][H] ⇌ NCCCc1cccc(F)c1 | hydrogenation of the C=C bond | -113 |
| NCC=Cc1cccc(F)c1 + Br ⇌ NCC(Br)Cc1cccc(F)c1 | addition of hydrogen bromide to the C=C bond | -69 |